## Conformers of CC#Cc1cccc(/C=C\COC)c1 (calculated, isolated molecules, atoms numbered as in the SMILES, hydrogens last, machine-learned potential, ±0.004 eV)

| conformer | shape | relative energy (eV) |
| --- | --- | --- |
| 1 | C7-C8-C9-C10 -143°; C9-C10-C11-O12 -95°; C10-C11-O12-C13 177° | 0.000 |
| 2 | C7-C8-C9-C10 -144°; C9-C10-C11-O12 -94°; C10-C11-O12-C13 179° | 0.000 |
| 3 | C7-C8-C9-C10 39°; C9-C10-C11-O12 -96°; C10-C11-O12-C13 -179° | 0.009 |
| 4 | C7-C8-C9-C10 -143°; C9-C10-C11-O12 140°; C10-C11-O12-C13 -73° | 0.019 |